Calculated geometry (gas phase, Å, at the energy minimum)

46
C15H28N2O
H -2.208 4.242 -4.692
H -1.424 0.174 2.241
C -0.642 -0.981 5.903
H -1.068 2.767 -0.222
H 0.621 -1.553 -1.070
H 2.006 -3.945 1.973
C -0.254 0.339 -3.582
H 0.698 2.260 -3.835
H -0.217 -3.149 0.873
C 0.663 -0.160 2.740
O -0.715 0.490 -2.252
H -2.214 1.419 -0.126
H -0.946 3.746 -5.814
H -1.300 -0.891 6.731
H -0.061 -3.004 3.259
C -0.406 -0.464 0.447
C 1.006 -1.204 3.812
H 0.588 0.817 3.216
C 0.792 -2.774 0.677
C 1.650 -2.914 1.951
H 1.688 -0.891 0.146
H -1.334 -0.828 -0.019
H -1.756 2.342 -3.375
C 0.973 -2.656 3.301
C 0.728 -1.396 0.004
C -1.263 1.809 0.257
H -1.004 -0.265 -4.090
H 0.448 2.074 -1.586
N -1.374 2.366 -4.312
H 1.210 0.476 -1.528
C 0.116 -1.077 4.970
H -0.503 4.319 -4.202
H 0.207 1.472 -5.330
H 0.701 -0.199 -3.590
C -0.610 -0.490 1.959
N -0.143 0.913 -0.009
H 2.023 -0.995 4.156
C -1.246 3.739 -4.767
C 0.275 1.017 -1.368
H 1.220 -3.457 -0.058
H 2.546 -2.293 1.854
H -0.963 -1.488 2.217
H 1.455 -3.270 4.063
H 1.506 -0.092 2.053
C -0.105 1.666 -4.301
H -1.364 1.990 1.324

Structure: C#C[C@H]1CCCC[C@H](N(C)COCCNC)CC1

43
C18H20N4O
H 3.103 -1.591 0.473
H 3.425 -2.371 2.640
N 0.958 -0.407 0.203
C -0.237 -2.427 0.878
H -3.222 7.555 -3.167
H -0.428 -1.852 1.789
H -1.073 -2.237 0.205
C -0.726 2.568 -1.072
H 2.461 -4.633 2.156
N 0.016 1.602 -0.385
H 0.992 -2.156 -0.853
N -0.926 6.212 -1.115
O -0.510 -0.320 -1.535
C -0.221 -3.912 1.276
C 2.353 -2.318 0.789
H 2.628 -3.267 0.328
C 1.927 -3.888 2.751
C -2.213 4.576 -2.354
C -1.742 2.225 -2.006
H 1.238 -6.105 -1.369
C -1.204 4.913 -1.419
C 0.094 0.243 -0.642
H 2.221 -4.051 3.790
H -1.447 8.152 -1.517
C 0.430 -4.145 2.650
C -1.647 7.111 -1.741
H -1.924 1.186 -2.221
H -1.266 -4.212 1.383
C -2.459 3.212 -2.627
H 0.702 1.974 0.248
C 2.395 -2.502 2.307
C 1.016 -1.868 0.196
H 1.157 0.036 1.085
H -3.232 2.970 -3.342
C 0.353 -4.770 0.236
H 1.812 -1.726 2.817
N -2.944 5.532 -2.988
H 0.233 -5.175 2.953
C 0.830 -5.480 -0.614
H 0.296 4.182 -0.081
C -0.469 3.891 -0.789
C -2.655 6.774 -2.677
H -0.096 -3.501 3.360

Structure: C#C[C@H]1CCCC[C@H](NC(=O)Nc2ccc3nccnc3c2)C1

43
C18H20N4O
H -2.529 3.005 2.699
H -1.205 1.333 1.578
H -3.328 0.391 1.964
H -3.015 4.598 0.135
H -1.919 -0.693 -0.405
C -3.260 0.988 1.053
C -3.989 2.318 1.244
C 2.773 -1.641 -0.201
H -1.977 5.148 1.430
H 0.664 -4.192 -1.058
H 0.356 5.814 -2.257
N 5.216 -4.273 -0.871
C 5.173 -5.529 -1.248
H -0.407 3.350 1.067
N 2.784 -5.631 -1.398
H 3.974 -7.242 -1.824
H -3.776 0.420 0.271
H 6.116 -6.050 -1.356
H -2.288 2.289 -1.077
N -1.335 -0.216 0.262
H -0.476 -2.299 -0.555
H -4.891 2.123 1.823
C -3.172 3.423 1.919
H 4.904 -1.793 -0.149
C 3.967 -2.296 -0.342
C 3.957 -6.205 -1.513
H -3.857 4.104 2.425
C -1.154 3.542 0.290
C -1.471 2.185 -0.357
H -0.585 1.877 -0.911
C 2.798 -4.326 -1.005
H -4.329 2.694 0.276
C -0.543 4.434 -0.699
N 0.306 -1.702 -0.348
C 1.575 -3.645 -0.854
C -0.073 5.169 -1.531
C 4.014 -3.650 -0.744
C 1.554 -2.327 -0.455
C 0.010 -0.491 0.251
O 0.836 0.254 0.741
C -1.785 1.104 0.684
H 2.738 -0.612 0.112
C -2.352 4.253 0.933

Structure: C#C[C@H]1CCCC[C@@H](NC(=O)Nc2ccc3nccnc3c2)C1

42
C15H25NO
C -1.864 0.587 3.164
H -0.820 2.202 2.174
H -2.515 2.076 1.802
O 0.399 -0.238 -0.780
H 0.377 -4.537 4.669
H 0.472 1.700 -0.077
N 0.916 0.376 -4.933
C 0.199 -3.644 4.125
H 2.179 1.941 -4.398
C 1.462 1.012 -2.577
H 1.698 -0.262 -5.011
H 1.691 1.870 -1.941
H 0.475 2.206 -4.077
C -0.252 -0.354 -4.454
H 0.669 -1.600 -2.945
H 2.302 0.316 -2.510
C -0.717 -0.268 3.703
H -1.111 0.319 -4.530
H -1.070 -0.731 4.624
C -1.612 1.482 1.949
H -1.669 -0.283 0.684
C -1.293 0.739 0.644
C 1.274 1.461 -4.027
H -0.442 -1.187 -5.129
C 1.154 0.351 1.395
H 0.131 0.360 3.987
H -1.053 -1.329 -2.687
H 1.890 -1.169 2.685
H 2.160 0.467 0.988
C -0.233 -1.390 2.756
H -2.210 1.224 3.981
H 1.202 -1.789 1.199
H -1.029 -1.598 2.039
C 0.214 0.293 -2.083
C 1.059 -1.050 1.986
H -2.699 -0.080 2.927
H -1.821 1.216 -0.184
H 1.056 1.099 2.183
C -0.126 -0.853 -3.014
H -0.626 1.001 -2.077
C 0.191 0.699 0.272
C -0.009 -2.633 3.501

Structure: C#C[C@H]1CCCC[C@H](OC2CCNCC2)CC1

28
C9H16N2S
H 0.586 2.866 -1.618
C -0.140 1.261 0.021
C 1.156 -1.633 1.203
H 1.079 0.213 -1.414
C 1.529 -0.164 1.400
C 0.697 -2.029 -0.195
N -1.554 1.590 0.080
C 0.033 0.252 -1.111
H 2.256 0.159 0.651
C -0.440 -1.177 -0.781
H -1.872 1.882 -0.834
H 2.027 -0.071 2.366
H -1.671 -2.811 -3.902
C -1.322 -2.347 -3.013
S 0.937 2.739 -0.332
H -2.022 2.196 1.906
H 1.538 -1.977 -0.891
C 0.315 0.764 1.398
N -1.930 2.611 0.990
H -0.524 0.629 -1.972
H -1.268 -1.118 -0.069
H 0.369 -1.881 1.921
H -0.534 0.241 1.846
H 2.013 -2.257 1.461
H 0.375 -3.071 -0.175
H -1.200 3.320 1.032
H 0.509 1.632 2.031
C -0.943 -1.820 -1.997

Structure: C#C[C@H]1CCCC[C@](S)(NN)C1

36
C13H21OP
H -2.425 -1.607 1.012
H -0.480 4.265 0.493
H 1.277 -1.436 1.525
C 2.995 0.660 0.627
H 0.051 -3.249 0.323
H -1.256 -2.223 -1.742
C -1.722 -1.554 -1.015
H -0.838 3.035 -0.704
C -0.795 0.902 -3.302
C 1.385 -1.344 -1.215
H -2.702 -1.294 -1.416
H 2.897 0.024 1.506
H 1.267 2.781 1.598
H -0.763 1.365 -4.257
H -1.446 0.397 -0.226
C -1.858 -2.249 0.332
H 2.301 -1.654 -0.713
C -0.784 2.300 1.296
H -0.600 -2.982 1.927
H 3.511 1.576 0.915
C -0.893 -0.262 -0.902
C 0.306 -1.232 1.071
H 1.651 -0.772 -2.105
H 0.872 -2.245 -1.545
H -2.147 3.640 0.345
H 0.762 1.228 2.295
C 0.508 -0.513 -0.270
H -0.242 -0.577 1.753
C 0.659 1.887 1.435
C -0.490 -2.529 0.941
P 1.382 1.145 -0.115
H -2.424 -3.174 0.217
C -0.820 0.396 -2.208
O -1.656 1.755 1.943
H 3.609 0.156 -0.117
C -1.093 3.384 0.298

Structure: C#C[C@H]1CCCC[C@]1(C)[P@](C)CC(C)=O